Calculated geometry (isolated molecules, Å, at the energy minimum)

COC(=O)[C@H]1C[C@H](C(C)(C)C)CO1, C10H18O3:

31
COC(=O)[C@H]1C[C@H](C(C)(C)C)CO1
O 2.890 0.272 -0.666
C -2.391 0.021 -1.076
C 3.513 2.784 -1.109
C -2.409 -0.985 1.196
H -2.438 1.028 -0.660
H -2.540 0.007 1.627
H -0.153 1.751 -0.010
H 0.217 -0.405 -0.989
H 3.616 3.860 -1.047
C 1.428 0.810 1.189
H -0.666 1.046 1.530
H -3.403 -1.403 1.033
C -0.006 0.918 0.674
C -0.203 -0.454 0.019
O 1.550 -0.512 1.648
C -1.657 -0.933 -0.133
C 0.709 -1.363 0.859
C 2.411 1.097 0.068
H 0.152 -1.992 1.553
O 2.644 2.416 -0.032
H -1.905 -1.612 1.931
H 3.077 2.493 -2.062
H 4.477 2.296 -0.997
H -3.413 -0.319 -1.246
H 1.637 1.484 2.017
C -1.644 -2.329 -0.756
H -1.110 -2.326 -1.708
H -1.162 -3.055 -0.100
H -1.887 0.074 -2.042
H -2.663 -2.673 -0.940
H 1.332 -1.995 0.228

Rotational constants (GHz): 1.543, 0.441, 0.415

COCc1cc(=O)[nH]c(=O)[nH]1, C6H8N2O3:

19
COCc1cc(=O)[nH]c(=O)[nH]1
H 0.339 -3.323 -1.227
H -0.292 0.445 -2.467
C 1.662 0.937 1.121
H -1.640 -0.401 -1.682
C -0.563 -0.222 -1.648
N 0.734 1.592 1.901
C -0.211 0.436 -0.340
H 1.744 -0.157 -0.600
O 0.167 -1.408 -1.850
H -2.147 1.099 0.223
H -0.163 -2.194 0.051
H -1.324 -2.691 -1.201
N 1.122 0.387 -0.023
O -1.341 2.312 2.464
O 2.835 0.852 1.405
C -1.096 1.062 0.458
C -0.276 -2.456 -1.004
C -0.640 1.714 1.676
H 1.091 2.015 2.743

Rotational constants (GHz): 1.731, 0.805, 0.607

O=CC[C@H](C[C@H]1CO1)OC(F)(F)F, C7H9F3O3:

22
O=CC[C@H](C[C@H]1CO1)OC(F)(F)F
C -1.541 1.627 -0.257
C -0.523 -0.560 1.712
H 0.879 -0.410 3.401
H -0.648 -0.673 -1.122
O -0.539 0.743 2.316
F 0.322 -0.005 -3.429
C -0.104 1.331 -0.598
C 0.197 -0.156 -0.671
H 0.081 1.790 -1.573
H -1.758 2.677 -0.001
H 1.475 -0.341 1.027
H 0.542 1.836 0.120
C -0.165 -0.383 3.117
O 1.374 -0.355 -1.496
F 2.286 -0.895 -3.373
C 1.137 -0.808 -2.728
H -0.877 -0.647 3.887
C 0.538 -0.776 0.673
H 0.698 -1.846 0.532
F 0.563 -2.018 -2.731
O -2.425 0.805 -0.286
H -1.513 -0.935 1.481

Rotational constants (GHz): 1.433, 0.453, 0.392

C=C(O)CBr, C3H5BrO:

10
C=C(O)CBr
H 0.706 -0.250 2.315
Br 0.599 0.407 -2.422
C -0.479 -0.275 -0.932
H 0.228 -1.695 1.245
H -1.476 0.114 -1.118
H 0.292 1.947 -0.341
C 0.067 0.196 0.367
H -0.464 -1.355 -1.008
O 0.170 1.545 0.525
C 0.358 -0.633 1.369

Rotational constants (GHz): 8.010, 1.616, 1.450

CN[C@H]1C[C@](C)(Cl)[C@@](S[C@H]2CCN2)(C(=O)Nc2nncs2)CS1, C13H20ClN5OS3:

43
CN[C@H]1C[C@](C)(Cl)[C@@](S[C@H]2CCN2)(C(=O)Nc2nncs2)CS1
C 0.445 -2.531 1.177
N -1.643 -0.237 0.902
N 1.214 -3.758 1.389
H -1.879 -0.532 -1.674
H -3.368 1.666 4.913
H -1.402 -3.632 1.569
C 0.056 4.078 -3.825
S -1.736 1.453 3.069
H 3.556 0.092 -0.496
C -0.413 0.212 0.510
C -3.137 1.116 4.016
Cl 2.026 -0.758 -2.691
H -1.028 3.951 -3.763
H 1.334 2.116 -0.529
C 2.592 -0.262 -0.135
H 0.223 -5.061 2.812
H 0.955 -3.604 3.533
H -1.103 -2.393 2.816
N -3.884 0.149 3.580
H 0.865 1.607 -3.498
S -1.125 1.644 -2.154
H 2.655 -1.340 -0.004
C 0.104 -0.440 -0.783
C 1.524 0.087 -1.159
C -0.640 -3.087 2.121
O 0.184 1.054 1.152
C -2.286 0.179 2.049
C -0.897 -0.129 -1.911
C 1.557 1.589 -1.457
H 2.575 1.842 -1.757
C 0.626 2.085 -2.548
H -0.559 -0.599 -2.832
H 0.546 3.972 -1.840
S 0.061 -2.268 -0.582
H 0.910 -1.625 1.575
H -2.049 -1.039 0.442
H 2.217 -3.646 1.457
H 0.283 5.140 -3.883
H 2.370 0.221 0.814
H 0.401 3.609 -4.745
N -3.388 -0.402 2.427
C 0.470 -4.016 2.646
N 0.785 3.501 -2.703

Rotational constants (GHz): 0.256, 0.165, 0.116

COc1ccc([C@H](O)CC(=O)CC(F)(F)F)cc1, C12H13F3O3:

31
COc1ccc([C@H](O)CC(=O)CC(F)(F)F)cc1
O -3.818 -2.547 -0.903
C -0.901 -1.068 0.784
F 5.708 1.016 -0.500
C 2.288 2.190 0.223
C -2.873 -1.683 -0.444
H -3.762 -4.000 0.577
C -3.694 -3.898 -0.508
H 0.858 1.484 -1.166
F 4.027 -0.166 0.145
H -1.677 -3.062 0.707
H -2.237 1.635 -0.725
O 2.149 3.051 1.064
C -2.110 0.604 -0.429
C -3.022 -0.353 -0.840
O -0.602 2.559 0.781
H -4.521 -4.423 -0.973
C 3.613 2.064 -0.516
H -3.863 -0.092 -1.467
C 4.540 1.074 0.144
C -1.034 0.255 0.388
H 1.606 0.221 -0.209
C 1.191 1.230 -0.153
F 4.792 1.396 1.412
H 3.460 1.729 -1.541
H -0.081 -1.355 1.431
H 0.070 3.166 1.106
H -2.751 -4.325 -0.853
H 0.347 1.039 1.804
C -1.808 -2.045 0.375
C -0.006 1.276 0.795
H 4.110 3.031 -0.509

Rotational constants (GHz): 0.848, 0.158, 0.141